Computed reaction enthalpies from bond strengths (isolated molecules, 298.15 K, bond dissociation enthalpies in kcal/mol, ±0.4 kcal/mol)

COCC=O + chlorine, ClCl → hydrogen chloride, Cl + COC(Cl)C=O: ΔH -31.7 kcal/mol
  broken: H-C in COCC=O 82.9, Cl-Cl in chlorine, ClCl 57.8
  formed: H-Cl in hydrogen chloride, Cl 103.0, C-Cl in COC(Cl)C=O 69.4

COCCN + chloromethane, CCl → methylamine, CN + COCCCl: ΔH 1.7 kcal/mol
  broken: N-C in COCCN 87.1, C-Cl in chloromethane, CCl 83.6
  formed: N-C in methylamine, CN 84.2, C-Cl in COCCCl 84.8

COCOC + hydrogen sulfide, S → COCS + methanol, CO: ΔH 2.5 kcal/mol
  broken: C-O in COCOC 88.7, S-H in hydrogen sulfide, S 90.9
  formed: C-S in COCS 72.4, O-H in methanol, CO 104.7

COCOC(F)(F)F + bromine, BrBr → FC(F)(F)OCOCBr + hydrogen bromide, Br: ΔH -12.4 kcal/mol
  broken: C-H in COCOC(F)(F)F 98.4, Br-Br in bromine, BrBr 46.0
  formed: C-Br in FC(F)(F)OCOCBr 69.6, H-Br in hydrogen bromide, Br 87.2

COCOCB(O)O + hydrogen, [H][H] → COCB(O)O + methanol, CO: ΔH -8.2 kcal/mol
  broken: C-O in COCOCB(O)O 88.9, H-H in hydrogen, [H][H] 104.1
  formed: C-H in COCB(O)O 96.5, O-H in methanol, CO 104.7